**Conformers (computed, gas phase, atoms numbered as in the SMILES, hydrogens last, machine-learned potential, ±0.004 eV)**

Cl[C@@H]1CC[C@H]2CNCC[C@]21Cl:

conformer: shape | relative energy (eV)
1: C4 on C5 axial; Cl11 on C10 axial; C2 on C10 equatorial | 0.000
2: differs in other angles | 0.180

C=C/C=C(/CCO)C(=O)CCO:

1: C1-C2-C3-C4 179°; C3-C4-C5-C6 88°; C4-C5-C6-O7 -61°; C5-C6-O7-H21 58°; C3-C4-C8-O9 33°; hydrogen bond O12-H···O9 2.19 Å | 0.000
2: C1-C2-C3-C4 178°; C3-C4-C5-C6 130°; C4-C5-C6-O7 -52°; C5-C6-O7-H21 -58°; C3-C4-C8-O9 119°; hydrogen bond O12-H···O9 2.24 Å | 0.014
3: C1-C2-C3-C4 179°; C3-C4-C5-C6 128°; C4-C5-C6-O7 -54°; C5-C6-O7-H21 -60°; C3-C4-C8-O9 117°; hydrogen bond O12-H···O9 2.12 Å | 0.027
4: C1-C2-C3-C4 -179°; C3-C4-C5-C6 133°; C4-C5-C6-O7 -53°; C5-C6-O7-H21 76°; C3-C4-C8-O9 -112°; hydrogen bond O7-H···O9 2.12 Å | 0.049
5: C1-C2-C3-C4 179°; C3-C4-C5-C6 -128°; C4-C5-C6-O7 53°; C5-C6-O7-H21 -74°; C3-C4-C8-O9 101°; hydrogen bond O7-H···O9 2.16 Å | 0.069

CC(C)[C@@]1(CS(N)(=O)=O)CCN[C@@H](Cl)S1:

1: C1-C2-C4-C5 -83°; C2-C4-C5-S6 67°; C4-C5-S6-N7 167°; C5-S6-N7-H25 123° | 0.000
2: C1-C2-C4-C5 41°; C2-C4-C5-S6 69°; C4-C5-S6-N7 171°; C5-S6-N7-H25 -115°; C2 on C4 equatorial; C5 on C4 axial; Cl14 on C13 equatorial | 0.014
3: C1-C2-C4-C5 -175°; C2-C4-C5-S6 59°; C4-C5-S6-N7 -81°; C5-S6-N7-H25 -113°; C2 on C4 equatorial; C5 on C4 axial; Cl14 on C13 equatorial | 0.030
4: C1-C2-C4-C5 -84°; C2-C4-C5-S6 69°; C4-C5-S6-N7 -86°; C5-S6-N7-H25 126°; C2 on C4 axial; C5 on C4 equatorial; Cl14 on C13 axial | 0.049
5: C1-C2-C4-C5 47°; C2-C4-C5-S6 72°; C4-C5-S6-N7 -88°; C5-S6-N7-H25 129° | 0.073

C#Cn1cc(NC)cc1S(N)(=O)=O:

1: C4-C5-N6-C7 -13°; C8-C9-S10-N11 118°; C9-S10-N11-H21 -64° | 0.000
2: C4-C5-N6-C7 14°; C8-C9-S10-N11 120°; C9-S10-N11-H21 -65° | 0.007
3: C4-C5-N6-C7 -14°; C8-C9-S10-N11 118°; C9-S10-N11-H21 -108° | 0.038
4: C4-C5-N6-C7 -160°; C8-C9-S10-N11 119°; C9-S10-N11-H21 -107° | 0.093
5: C4-C5-N6-C7 12°; C8-C9-S10-N11 0°; C9-S10-N11-H21 70° | 0.167

CO[C@@](O)(CNC(C)=O)NC(C)=O:

1: C1-O2-C3-O4 -51°; O2-C3-O4-H17 -75°; O2-C3-C5-N6 43°; C3-C5-N6-C7 81°; C5-N6-C7-C8 178°; hydrogen bond O4-H···O13 1.81 Å; hydrogen bond N10-H···O9 1.93 Å | 0.000
2: C1-O2-C3-O4 163°; O2-C3-O4-H17 -72°; O2-C3-C5-N6 -176°; C3-C5-N6-C7 -87°; C5-N6-C7-C8 179°; hydrogen bond O4-H···O13 1.90 Å; hydrogen bond N10-H···O9 2.00 Å | 0.010
3: C1-O2-C3-O4 62°; O2-C3-O4-H17 87°; O2-C3-C5-N6 -43°; C3-C5-N6-C7 -68°; C5-N6-C7-C8 -180°; hydrogen bond O4-H···O9 1.76 Å | 0.026
4: C1-O2-C3-O4 -61°; O2-C3-O4-H17 147°; O2-C3-C5-N6 161°; C3-C5-N6-C7 73°; C5-N6-C7-C8 179°; hydrogen bond O4-H···O9 1.79 Å; hydrogen bond N6-H···O13 2.26 Å | 0.038

CC(C)[C@@](O)(C#N)CCC#N:

1: C1-C2-C4-O5 65°; C2-C4-O5-H19 61°; C2-C4-C8-C9 -175°; C4-C8-C9-C10 -178° | 0.000
2: C1-C2-C4-O5 59°; C2-C4-O5-H19 59°; C2-C4-C8-C9 -179°; C4-C8-C9-C10 -179° | 0.010
3: C1-C2-C4-O5 -58°; C2-C4-O5-H19 56°; C2-C4-C8-C9 63°; C4-C8-C9-C10 -81° | 0.014
4: C1-C2-C4-O5 -61°; C2-C4-O5-H19 171°; C2-C4-C8-C9 57°; C4-C8-C9-C10 172° | 0.039
5: C1-C2-C4-O5 -61°; C2-C4-O5-H19 174°; C2-C4-C8-C9 -64°; C4-C8-C9-C10 78° | 0.066